## Conformers of CS/C(O)=C/C(=O)CC(F)(F)F, computed (isolated molecules, atoms numbered as in the SMILES, hydrogens last, from a machine-learned potential, ±0.4 kJ/mol)

conformer,shape,relative energy (kJ/mol)
1,C1-S2-C3-O4 -1°; S2-C3-O4-H16 -180°; C3-C5-C6-O7 -1°; C5-C6-C8-C9 -73°; C6-C8-C9-F10 -54°; hydrogen bond O4-H···O7 1.55 Å,0.00
2,C1-S2-C3-O4 -1°; S2-C3-O4-H16 180°; C3-C5-C6-O7 0°; C5-C6-C8-C9 -169°; C6-C8-C9-F10 -65°; hydrogen bond O4-H···O7 1.57 Å,4.17